Conformers (computed, gas phase, atoms numbered as in the SMILES, hydrogens last, machine-learned potential, ±0.4 kJ/mol)

O=C(CCl)O/N=C/c1ccc(F)cc1

conformer	shape	relative energy (kJ/mol)
1	O1-C2-C3-Cl4 0°; O1-C2-O5-N6 -180°; C2-O5-N6-C7 180°; N6-C7-C8-C9 0°	0.0
2	O1-C2-C3-Cl4 108°; O1-C2-O5-N6 -2°; C2-O5-N6-C7 -176°; N6-C7-C8-C9 180°	0.0
3	O1-C2-C3-Cl4 127°; O1-C2-O5-N6 -1°; C2-O5-N6-C7 -176°; N6-C7-C8-C9 1°	0.2
4	O1-C2-C3-Cl4 0°; O1-C2-O5-N6 0°; C2-O5-N6-C7 -180°; N6-C7-C8-C9 180°	0.2
5	O1-C2-C3-Cl4 -108°; O1-C2-O5-N6 -175°; C2-O5-N6-C7 -177°; N6-C7-C8-C9 171°	0.9

O=C(CF)O/N=C\C(F)(F)F

conformer	shape	relative energy (kJ/mol)
1	O1-C2-C3-F4 1°; O1-C2-O5-N6 1°; C2-O5-N6-C7 -178°; N6-C7-C8-F9 180°	0.0
2	O1-C2-C3-F4 -180°; O1-C2-O5-N6 0°; C2-O5-N6-C7 180°; N6-C7-C8-F9 61°	1.6
3	O1-C2-C3-F4 0°; O1-C2-O5-N6 180°; C2-O5-N6-C7 -180°; N6-C7-C8-F9 61°	1.7
4	O1-C2-C3-F4 173°; O1-C2-O5-N6 -2°; C2-O5-N6-C7 175°; N6-C7-C8-F9 61°	1.7
5	O1-C2-C3-F4 124°; O1-C2-O5-N6 166°; C2-O5-N6-C7 174°; N6-C7-C8-F9 63°	9.9

14
O=C(CF)O/N=C\C(F)(F)F conformer 1, 0.0 kJ/mol
O 2.576 -0.614 0.355
C 1.531 -0.807 -0.167
C 1.187 -1.883 -1.171
F 2.277 -2.671 -1.392
O 0.376 -0.076 0.032
N 0.566 0.979 0.928
C -0.525 1.605 1.117
C -1.865 1.294 0.489
F -2.767 2.168 0.940
F -2.292 0.073 0.801
F -1.829 1.395 -0.837
H 0.875 -1.418 -2.105
H 0.368 -2.490 -0.784
H -0.478 2.445 1.794

14
O=C(CF)O/N=C\C(F)(F)F conformer 2, 1.6 kJ/mol
O 0.964 -0.296 2.457
C 1.108 -0.302 1.276
C 2.434 -0.602 0.613
F 2.382 -0.547 -0.754
O 0.144 -0.048 0.342
N -1.093 0.236 0.940
C -1.966 0.473 0.047
C -1.759 0.462 -1.452
F -1.380 -0.733 -1.893
F -2.917 0.768 -2.045
F -0.858 1.359 -1.837
H 2.741 -1.600 0.923
H 3.157 0.125 0.977
H -2.958 0.704 0.408

14
O=C(CF)O/N=C\C(F)(F)F conformer 3, 1.7 kJ/mol
O 0.529 -2.643 0.754
C 0.633 -1.463 0.809
C 1.507 -0.697 1.780
F 2.153 -1.598 2.576
O -0.101 -0.702 -0.083
N 0.113 0.665 0.091
C -0.571 1.351 -0.733
C -1.510 0.809 -1.788
F -2.509 0.117 -1.253
F -2.037 1.838 -2.458
F -0.879 0.034 -2.663
H 2.237 -0.098 1.240
H 0.899 -0.037 2.395
H -0.463 2.424 -0.668

14
O=C(CF)O/N=C\C(F)(F)F conformer 4, 1.7 kJ/mol
O -0.074 -1.460 2.214
C -0.469 -1.212 1.120
C -1.491 -2.064 0.401
F -1.922 -1.514 -0.776
O -0.067 -0.171 0.332
N 0.865 0.646 0.989
C 1.288 1.548 0.198
C 0.891 1.745 -1.249
F -0.407 1.994 -1.380
F 1.559 2.793 -1.738
F 1.193 0.687 -1.995
H -2.338 -2.199 1.071
H -1.035 -3.032 0.200
H 2.008 2.239 0.612

O=C(CF)O/N=C\CCO

conformer	shape	relative energy (kJ/mol)
1	O1-C2-C3-F4 1°; O1-C2-O5-N6 179°; C2-O5-N6-C7 178°; N6-C7-C8-C9 84°; C7-C8-C9-O10 61°	0.0
2	O1-C2-C3-F4 -1°; O1-C2-O5-N6 -179°; C2-O5-N6-C7 179°; N6-C7-C8-C9 -92°; C7-C8-C9-O10 54°	1.2
3	O1-C2-C3-F4 -176°; O1-C2-O5-N6 11°; C2-O5-N6-C7 -114°; N6-C7-C8-C9 95°; C7-C8-C9-O10 -71°; hydrogen bond O10-H···O1 2.13 Å	1.5
4	O1-C2-C3-F4 -1°; O1-C2-O5-N6 -180°; C2-O5-N6-C7 -178°; N6-C7-C8-C9 -82°; C7-C8-C9-O10 -178°	3.5

18
O=C(CF)O/N=C\CCO conformer 1, 0.0 kJ/mol
O 2.074 -0.989 2.274
C 1.079 -0.370 2.061
C 0.094 0.080 3.121
F 0.554 -0.331 4.342
O 0.781 -0.029 0.772
N -0.443 0.691 0.674
C -0.661 1.014 -0.541
C 0.205 0.706 -1.721
C -0.072 -0.689 -2.254
O -1.437 -0.718 -2.649
H -0.885 -0.357 2.935
H -0.003 1.163 3.113
H -1.594 1.545 -0.674
H -0.001 1.430 -2.508
H 1.253 0.777 -1.438
H 0.127 -1.427 -1.475
H 0.585 -0.888 -3.102
H -1.657 -1.607 -2.929

18
O=C(CF)O/N=C\CCO conformer 2, 1.2 kJ/mol
O 2.127 -1.444 -1.749
C 1.927 -0.891 -0.714
C 3.001 -0.377 0.223
F 4.222 -0.677 -0.314
O 0.632 -0.689 -0.323
N 0.541 -0.000 0.917
C -0.681 0.180 1.234
C -1.890 -0.228 0.459
C -2.362 0.893 -0.470
O -1.344 1.355 -1.331
H 2.906 -0.846 1.199
H 2.908 0.700 0.342
H -0.794 0.717 2.168
H -2.696 -0.466 1.154
H -1.670 -1.119 -0.125
H -2.675 1.759 0.110
H -3.228 0.535 -1.033
H -0.923 0.598 -1.746

18
O=C(CF)O/N=C\CCO conformer 3, 1.5 kJ/mol
O 1.282 1.346 -1.166
C 0.518 0.536 -1.618
C 0.935 -0.434 -2.699
F -0.096 -1.220 -3.143
O -0.741 0.340 -1.219
N -1.186 1.389 -0.331
C -1.396 0.928 0.838
C -1.118 -0.431 1.388
C 0.240 -0.450 2.098
O 1.323 -0.370 1.199
H 1.334 0.144 -3.531
H 1.719 -1.068 -2.288
H -1.779 1.693 1.507
H -1.897 -0.675 2.112
H -1.121 -1.177 0.598
H 0.349 -1.399 2.618
H 0.285 0.347 2.846
H 1.350 0.501 0.790

18
O=C(CF)O/N=C\CCO conformer 4, 3.5 kJ/mol
O 0.524 -1.087 2.873
C -0.326 -0.644 2.167
C -1.708 -0.224 2.627
F -1.806 -0.456 3.971
O -0.058 -0.494 0.834
N -1.155 0.054 0.119
C -0.871 0.129 -1.123
C 0.416 -0.263 -1.772
C 1.457 0.850 -1.637
O 2.669 0.509 -2.278
H -2.470 -0.794 2.101
H -1.865 0.834 2.427
H -1.674 0.556 -1.710
H 0.248 -0.464 -2.829
H 0.799 -1.167 -1.300
H 1.102 1.755 -2.128
H 1.614 1.077 -0.581
H 3.103 -0.171 -1.760